## Isomers of C8H15NO, computed (gas phase, 298.15 K, machine-learned potential, ±0.2 kcal/mol)

isomer,ΔH relative to the lowest isomer listed (kcal/mol)
C1CO[C@H]2CCCN[C@H]2C1,1.8
C1CN[C@H]2CCCO[C@@H]2C1,0.0